# Enthalpies of isomers, calculated (gas phase, 298.15 K, from a machine-learned potential, ±0.012 eV)

## C13H14O5

isomer,enthalpy above the lowest of these (eV)
COc1ccc([C@H](O)/C=C/C(=O)CC(=O)O)cc1,0.000
COc1ccc([C@H](O)/C=C\C(=O)CC(=O)O)cc1,0.121

## C11H12Si

isomer,enthalpy above the lowest of these (eV)
CC#C/C=C/c1cccc([SiH3])c1,0.000
CC#C/C=C\c1cccc([SiH3])c1,0.012

## C12H17F5N2S

isomer,enthalpy above the lowest of these (eV)
CS[C@H]1[C@H](C)C(C)(C)[C@H](C#N)[C@@H](C(F)(F)F)N1C(F)F,0.000
CS[C@H]1[C@H](C)C(C)(C)[C@H](C#N)[C@H](C(F)(F)F)N1C(F)F,0.035
CS[C@H]1[C@H](C)C(C)(C)[C@@H](C#N)[C@@H](C(F)(F)F)N1C(F)F,0.038
CS[C@H]1[C@H](C)C(C)(C)[C@@H](C#N)[C@H](C(F)(F)F)N1C(F)F,0.062